Geometry and vibrations (computed, gas phase, Å, at the energy minimum)

C=CC[C@@H]1C=CCC[C@H]1Cl, C9H13Cl:

Vibrational wavenumbers, cm⁻¹: 50, 73, 103, 162, 215, 231, 312, 347, 365, 407, 428, 482, 553, 662, 699, 737, 807, 842, 889, 897, 942, 949, 956, 985, 997, 1023, 1052, 1078, 1088, 1124, 1150, 1187, 1221, 1228, 1267, 1281, 1291, 1320, 1323, 1360, 1373, 1379, 1399, 1426, 1460, 1485, 1491, 1501, 1692, 1701, 3016, 3023, 3033, 3047, 3073, 3086, 3096, 3109, 3140, 3144, 3150, 3172, 3234
Zero-point energy: 522.2 kJ/mol
Entropy at 298.15 K (vibrations below 60 cm^-1 counted as 60): 415.3 J/(mol K)
Rotational constants (GHz): 1.285, 1.032, 0.693

23
C9H13Cl
C -0.447 1.902 2.508
C -0.960 1.539 1.333
C -0.337 1.866 0.012
C 0.099 0.621 -0.777
C -1.089 -0.241 -1.126
C -1.097 -1.573 -1.068
C 0.103 -2.382 -0.674
C 1.378 -1.543 -0.712
C 1.131 -0.212 -0.032
Cl 2.674 0.702 0.101
H 0.470 2.473 2.564
H -0.930 1.639 3.438
H -1.875 0.955 1.313
H 0.527 2.513 0.165
H -1.052 2.416 -0.605
H 0.561 0.970 -1.707
H -1.987 0.285 -1.434
H -2.006 -2.108 -1.317
H -0.047 -2.793 0.329
H 0.205 -3.240 -1.340
H 2.198 -2.064 -0.220
H 1.676 -1.359 -1.746
H 0.805 -0.367 0.996

C=CC[C@@H]1C=CCC[C@@H]1N(C)C, C11H19N:

Vibrational wavenumbers, cm⁻¹: 48, 65, 88, 122, 137, 180, 209, 242, 272, 277, 317, 359, 392, 429, 445, 479, 490, 518, 612, 641, 713, 736, 827, 862, 906, 918, 931, 940, 978, 992, 999, 1020, 1032, 1064, 1069, 1081, 1098, 1110, 1132, 1137, 1177, 1193, 1212, 1246, 1262, 1268, 1292, 1300, 1324, 1335, 1345, 1366, 1379, 1384, 1413, 1431, 1442, 1458, 1473, 1484, 1490, 1498, 1505, 1507, 1514, 1526, 1692, 1708, 2872, 2931, 2938, 3014, 3023, 3045, 3051, 3066, 3088, 3092, 3094, 3116, 3128, 3133, 3143, 3146, 3154, 3177, 3234
Zero-point energy: 738.9 kJ/mol
Entropy at 298.15 K (vibrations below 60 cm^-1 counted as 60): 463.3 J/(mol K)
Rotational constants (GHz): 1.148, 0.742, 0.516

31
C11H19N
C -2.492 0.053 -3.102
C -1.404 -0.501 -2.568
C -0.524 0.154 -1.553
C -0.479 -0.633 -0.229
C -1.839 -0.665 0.412
C -2.158 0.007 1.519
C -1.186 0.882 2.248
C 0.055 1.179 1.412
C 0.576 -0.098 0.757
N 1.874 0.089 0.104
C 2.359 -1.165 -0.453
C 2.881 0.603 1.020
H -3.090 -0.466 -3.837
H -2.806 1.049 -2.817
H -1.121 -1.505 -2.875
H 0.493 0.239 -1.941
H -0.879 1.168 -1.363
H -0.223 -1.668 -0.475
H -2.595 -1.262 -0.084
H -3.161 -0.079 1.922
H -0.892 0.396 3.184
H -1.672 1.816 2.535
H -0.178 1.910 0.635
H 0.809 1.624 2.056
H 0.681 -0.858 1.556
H 2.418 -1.962 0.306
H 3.355 -1.011 -0.863
H 1.718 -1.511 -1.260
H 3.844 0.610 0.513
H 2.977 -0.015 1.928
H 2.659 1.623 1.317

C=CC[C@@H]1C=CCC[C@H]1N(C)C, C11H19N:

Vibrational wavenumbers, cm⁻¹: 41, 68, 76, 108, 149, 185, 233, 248, 255, 276, 296, 347, 392, 400, 452, 467, 476, 533, 562, 664, 732, 738, 831, 860, 888, 902, 934, 944, 954, 984, 998, 1023, 1054, 1065, 1074, 1077, 1104, 1112, 1121, 1149, 1180, 1191, 1204, 1230, 1264, 1273, 1286, 1313, 1320, 1322, 1356, 1362, 1376, 1390, 1420, 1430, 1444, 1454, 1472, 1484, 1486, 1490, 1497, 1504, 1513, 1524, 1691, 1700, 2944, 2956, 3002, 3015, 3024, 3025, 3035, 3062, 3066, 3074, 3082, 3100, 3115, 3122, 3136, 3137, 3146, 3166, 3230
Zero-point energy: 738.0 kJ/mol
Entropy at 298.15 K (vibrations below 60 cm^-1 counted as 60): 464.3 J/(mol K)
Rotational constants (GHz): 0.944, 0.936, 0.604

31
C11H19N
C -0.249 -0.609 3.264
C 0.515 0.246 2.584
C 1.480 -0.158 1.513
C 1.142 0.435 0.136
C 1.197 1.940 0.166
C 0.306 2.739 -0.425
C -0.839 2.218 -1.243
C -0.627 0.754 -1.611
C -0.218 -0.045 -0.372
N -0.236 -1.502 -0.527
C 0.446 -1.981 -1.715
C -1.584 -2.036 -0.472
H -0.933 -0.270 4.029
H -0.202 -1.673 3.068
H 0.435 1.307 2.795
H 2.485 0.176 1.788
H 1.499 -1.244 1.432
H 1.918 0.086 -0.555
H 2.015 2.383 0.724
H 0.408 3.813 -0.326
H -1.773 2.332 -0.682
H -0.953 2.824 -2.144
H -1.535 0.340 -2.052
H 0.162 0.686 -2.365
H -0.944 0.175 0.417
H 0.524 -3.067 -1.664
H 1.454 -1.576 -1.766
H -0.076 -1.725 -2.649
H -1.539 -3.125 -0.489
H -2.061 -1.727 0.457
H -2.216 -1.715 -1.313

C=CC[C@@H]1C=CCC[C@@H]1NC(C)=O, C11H17NO:

Vibrational wavenumbers, cm⁻¹: 25, 46, 62, 71, 82, 103, 131, 185, 231, 266, 293, 328, 386, 426, 433, 465, 477, 584, 602, 615, 642, 663, 702, 785, 836, 874, 904, 927, 936, 953, 974, 996, 1003, 1012, 1020, 1029, 1058, 1062, 1093, 1105, 1132, 1150, 1196, 1223, 1244, 1254, 1265, 1292, 1325, 1337, 1348, 1361, 1370, 1380, 1400, 1410, 1433, 1458, 1480, 1483, 1485, 1494, 1497, 1544, 1692, 1694, 1741, 3001, 3020, 3026, 3042, 3056, 3069, 3080, 3090, 3103, 3137, 3141, 3145, 3146, 3150, 3171, 3236, 3634
Zero-point energy: 689.8 kJ/mol
Entropy at 298.15 K (vibrations below 60 cm^-1 counted as 60): 494.6 J/(mol K)
Rotational constants (GHz): 1.037, 0.544, 0.426

30
C11H17NO
C -0.092 1.184 3.941
C -0.948 0.737 3.024
C -0.766 0.881 1.546
C -0.698 -0.479 0.837
C 0.562 -1.228 1.186
C 1.218 -2.009 0.322
C 0.759 -2.252 -1.087
C -0.656 -1.734 -1.324
C -0.846 -0.362 -0.680
N 0.110 0.598 -1.207
C -0.131 1.290 -2.351
C 0.985 2.197 -2.812
O -1.184 1.204 -2.960
H 0.813 1.705 3.655
H -0.276 1.051 4.997
H -1.845 0.219 3.349
H 0.137 1.459 1.344
H -1.606 1.441 1.125
H -1.557 -1.064 1.186
H 0.940 -1.109 2.195
H 2.130 -2.497 0.642
H 0.811 -3.319 -1.310
H 1.457 -1.773 -1.780
H -0.873 -1.668 -2.389
H -1.379 -2.421 -0.880
H -1.832 0.027 -0.929
H 1.031 0.629 -0.806
H 1.876 2.130 -2.190
H 0.621 3.222 -2.805
H 1.238 1.941 -3.838